## Enthalpies of isomers, computed (isolated molecules, 298.15 K)

### C12H23F2N3O3S (±0.013 eV)

{"isomer": "CS(=O)(=O)[C@@]1(C(F)F)C[C@H](N[C@H]2CCOCN2)CCCN1", "relative_enthalpy_ev": 0.180}
{"isomer": "CS(=O)(=O)[C@@]1(C(F)F)C[C@@H](N[C@@H]2CCOCN2)CCCN1", "relative_enthalpy_ev": 0.110}
{"isomer": "CS(=O)(=O)[C@@]1(C(F)F)C[C@@H](N[C@H]2CCOCN2)CCCN1", "relative_enthalpy_ev": 0.012}
{"isomer": "CS(=O)(=O)[C@@]1(C(F)F)C[C@H](N[C@@H]2CCOCN2)CCCN1", "relative_enthalpy_ev": 0.000}

### C10H9FN4O3S (±0.04 eV)

{"isomer": "O=[N+]([O-])c1cc(F)c(NO)cc1CNc1ccns1", "relative_enthalpy_ev": 2.197}
{"isomer": "CCOc1cncc(S(=O)(=O)c2cnnc(F)n2)c1", "relative_enthalpy_ev": 0.000}

### C15H19NO2 (±0.012 eV)

{"isomer": "C=C[C@@H](CC(C)=O)OC/C=C\\c1ccc(N)cc1", "relative_enthalpy_ev": 0.036}
{"isomer": "C=C[C@@H](CC(C)=O)OC/C=C/c1ccc(N)cc1", "relative_enthalpy_ev": 0.000}

### C5H10OSi (±0.014 eV)

{"isomer": "[SiH3]C/C=C/[C@@H]1CO1", "relative_enthalpy_ev": 1.325}
{"isomer": "C=C/C=C/OC[SiH3]", "relative_enthalpy_ev": 1.193}
{"isomer": "C=COC/C=C/[SiH3]", "relative_enthalpy_ev": 1.172}
{"isomer": "CO/C=C/C=C/[SiH3]", "relative_enthalpy_ev": 0.981}
{"isomer": "OC/C=C/C=C/[SiH3]", "relative_enthalpy_ev": 0.758}
{"isomer": "C[C@@H](C=O)/C=C/[SiH3]", "relative_enthalpy_ev": 0.384}
{"isomer": "CC(=O)C/C=C/[SiH3]", "relative_enthalpy_ev": 0.145}
{"isomer": "CC(=O)/C=C/C[SiH3]", "relative_enthalpy_ev": 0.000}